Proton affinities, computed (gas phase, 298.15 K, ±0.5 kcal/mol):

COCCOCOCS(C)=O

{"ion_formed": "COCCOCOCS(C)=[OH+]", "atom": "O", "proton_affinity_kcal_per_mol": 229.3}

COCCOCOCc1ccc(F)cc1

{"ion_formed": "COCCOC[OH+]Cc1ccc(F)cc1", "atom": "O", "proton_affinity_kcal_per_mol": 218.8}
{"ion_formed": "C[OH+]CCOCOCc1ccc(F)cc1", "atom": "O", "proton_affinity_kcal_per_mol": 212.8}
{"ion_formed": "COCC[OH+]COCc1ccc(F)cc1", "atom": "O", "proton_affinity_kcal_per_mol": 207.6}

COCCOCOCc1ccncc1

{"ion_formed": "COCCOCOCc1cc[nH+]cc1", "atom": "N", "proton_affinity_kcal_per_mol": 230.8}
{"ion_formed": "C[OH+]CCOCOCc1ccncc1", "atom": "O", "proton_affinity_kcal_per_mol": 214.9}
{"ion_formed": "COCCOC[OH+]Cc1ccncc1", "atom": "O", "proton_affinity_kcal_per_mol": 214.8}
{"ion_formed": "COCC[OH+]COCc1ccncc1", "atom": "O", "proton_affinity_kcal_per_mol": 206.1}

COCOCBr

{"ion_formed": "C[OH+]COCBr", "atom": "O", "proton_affinity_kcal_per_mol": 192.2}
{"ion_formed": "COC[OH+]CBr", "atom": "O", "proton_affinity_kcal_per_mol": 184.6}

COCOCC(=O)OC

{"ion_formed": "COCOCC(=[OH+])OC", "atom": "O", "proton_affinity_kcal_per_mol": 212.0}
{"ion_formed": "COC(=O)COC[OH+]C", "atom": "O", "proton_affinity_kcal_per_mol": 211.7}
{"ion_formed": "COC[OH+]CC(=O)OC", "atom": "O", "proton_affinity_kcal_per_mol": 199.3}

COCOCC(N)=O

{"ion_formed": "COCOCC(N)=[OH+]", "atom": "O", "proton_affinity_kcal_per_mol": 216.2}

COCOCC1CC1

{"ion_formed": "C[OH+]COCC1CC1", "atom": "O", "proton_affinity_kcal_per_mol": 199.7}
{"ion_formed": "COC[OH+]CC1CC1", "atom": "O", "proton_affinity_kcal_per_mol": 199.1}

COCOCC1CO1

{"ion_formed": "C[OH+]COCC1CO1", "atom": "O", "proton_affinity_kcal_per_mol": 211.6}
{"ion_formed": "COCOCC1C[OH+]1", "atom": "O", "proton_affinity_kcal_per_mol": 211.4}
{"ion_formed": "COC[OH+]CC1CO1", "atom": "O", "proton_affinity_kcal_per_mol": 198.9}